## Calculated enthalpies of homolysis of C#CCP(=O)(OC)OC (gas phase, 298.15 K, machine-learned potential, ±0.02 eV)

bond,radicals formed,enthalpy of homolysis (eV)
C-P,C#C[CH2] + CO[P](=O)OC,3.447
C-H,C#C[CH]P(=O)(OC)OC + [H] (hydrogen atom),3.901
C-O,C#CCP([O])(=O)OC + [CH3] (methyl radical),3.945
C-H,C#CCP(=O)(O[CH2])OC + [H] (hydrogen atom),4.318
O-P,C#CC[P](=O)OC + C[O] (methoxy radical),4.774
C-C,[C]#C + [CH2]P(=O)(OC)OC,5.385
C-H,[C]#CCP(=O)(OC)OC + [H] (hydrogen atom),5.797